# Bond dissociation enthalpies, computed (gas phase, 298.15 K, machine-learned potential, ±2 kJ/mol)

## C=Cc1csc(N)n1

bond	radicals formed	bond dissociation enthalpy (kJ/mol)
C-C	vinyl radical, [CH]=C + Nc1n[c]cs1	501.9
C-H	C=Cc1[c]sc(N)n1 + hydrogen atom, [H]	496.7
C-H	[CH]=Cc1csc(N)n1 + hydrogen atom, [H]	470.7
C-H	C=[C]c1csc(N)n1 + hydrogen atom, [H]	442.4
C-N	C=Cc1cs[c]n1 + amino radical, [NH2]	442.1
N-H	C=Cc1csc([NH])n1 + hydrogen atom, [H]	367.6

## C=Cc1csc(OC)n1

bond	radicals formed	bond dissociation enthalpy (kJ/mol)
C-C	vinyl radical, [CH]=C + COc1n[c]cs1	502.9
C-H	C=Cc1[c]sc(OC)n1 + hydrogen atom, [H]	496.3
C-H	[CH]=Cc1csc(OC)n1 + hydrogen atom, [H]	471.0
C-H	C=[C]c1csc(OC)n1 + hydrogen atom, [H]	462.2
C-O	C=Cc1cs[c]n1 + methoxy radical, C[O]	436.5
C-H	[CH2]Oc1nc(C=C)cs1 + hydrogen atom, [H]	416.2
C-O	C=Cc1csc([O])n1 + methyl radical, [CH3]	241.5